Calculated bonds broken and formed (gas phase, 298.15 K, bond dissociation enthalpies in kJ/mol, from a machine-learned potential, ±2 kJ/mol)

COS(=O)(=O)OCBr + hydrogen peroxide (OO) -> COS(=O)(=O)O + OOCBr; broken S-O in COS(=O)(=O)OCBr 336, O-O in hydrogen peroxide (OO) 210; formed S-O in COS(=O)(=O)O 391, O-O in OOCBr 184; ΔH 546 - 575 = -29 kJ/mol

COS(=O)(=O)OCF + hydrogen ([H][H]) -> dimethyl sulfate (COS(=O)(=O)OC) + hydrogen fluoride (F); broken C-F in COS(=O)(=O)OCF 488, H-H in hydrogen ([H][H]) 435; formed C-H in dimethyl sulfate (COS(=O)(=O)OC) 424, F-H in hydrogen fluoride (F) 570; ΔH 923 - 994 = -71 kJ/mol

COS(=O)(=O)OCO + methane (C) -> ethanol (CCO) + COS(=O)(=O)O; broken C-O in COS(=O)(=O)OCO 389, C-H in methane (C) 438; formed C-C in ethanol (CCO) 364, O-H in COS(=O)(=O)O 456; ΔH 827 - 820 = 7 kJ/mol

COS(=O)(=O)OCSC + hydrogen sulfide (S) -> methanethiol (CS) + CSCOS(=O)(=O)O; broken C-O in COS(=O)(=O)OCSC 318, S-H in hydrogen sulfide (S) 380; formed C-S in methanethiol (CS) 311, O-H in CSCOS(=O)(=O)O 418; ΔH 698 - 729 = -31 kJ/mol